Enthalpies of isomers, computed (isolated molecules, 298.15 K)

C7H10F3N (±0.2 kcal/mol):

isomer: enthalpy above the lowest of these (kcal/mol)
FC(F)(F)C/N=C\C1CCC1: 3.0
FC(F)(F)C/N=C/C1CCC1: 0.0

C5H6N8S (±0.2 kcal/mol):

CN(/C=C\c1nn[nH]n1)c1nnns1: 4.8
CN(/C=C/c1nn[nH]n1)c1nnns1: 0.0

C10H7N5O6 (±0.9 kcal/mol):

C=Cc1nc(NO)nnc1OC(=O)c1coc([N+](=O)[O-])c1: 83.2
CCC(=O)c1cc(C(=O)O)c(OC(=O)c2nnno2)nn1: 0.0

C18H26O (±0.3 kcal/mol):

COc1ccc(CCC[C@@H]2CC[C@@H]3CC[C@H]3C2)cc1: 6.9
COc1ccc(CCC[C@@H]2CC[C@H]3CC[C@@H]3C2)cc1: 4.9
COc1ccc(CCC[C@@H]2CC[C@@H]3CC[C@@H]3C2)cc1: 2.3
COc1ccc(CCC[C@@H]2CC[C@H]3CC[C@H]3C2)cc1: 0.0

C6H10O2 (±0.18 kcal/mol):

OC[C@@H]1CC[C@H]2O[C@@H]12: 1.3
OC[C@@H]1CC[C@@H]2O[C@H]12: 0.0

C13H19NO3S (±0.3 kcal/mol):

O=C(O)[C@@H]1[C@@H](CCc2cncs2)CCCC[C@H]1O: 0.8
O=C(O)[C@@H]1[C@H](CCc2cncs2)CCCC[C@H]1O: 0.2
O=C(O)[C@@H]1[C@H](CCc2cncs2)CCCC[C@@H]1O: 0.1
O=C(O)[C@@H]1[C@@H](CCc2cncs2)CCCC[C@@H]1O: 0.0